## Electron affinities of radicals (computed, gas phase, 298.15 K, ±2 kJ/mol)

radical: anion | electron affinity (kJ/mol)
COC(=O)[CH]PC1CCC1: COC(=O)[CH-]PC1CCC1 | 198
COC(=O)[CH]PCl: COC(=O)[CH-]PCl | 271